Computed electron affinities of radicals (gas phase, 298.15 K, from a machine-learned potential, ±2 kJ/mol)

radical,anion,electron affinity (kJ/mol)
[O]C(=O)COC(=O)C(O)Br,O=C([O-])COC(=O)C(O)Br,409
O=C(O)[CH]OC(=O)C(O)Br,O=C(O)[CH-]OC(=O)C(O)Br,229
O=C(O)COC(=O)[C](O)Br,O=C(O)COC(=O)[C-](O)Br,251
[O]C(=O)COC(=O)C(O)C(F)(F)F,O=C([O-])COC(=O)C(O)C(F)(F)F,415
O=C(O)[CH]OC(=O)C(O)C(F)(F)F,O=C(O)[CH-]OC(=O)C(O)C(F)(F)F,234
O=C(O)COC(=O)[C](O)C(F)(F)F,O=C(O)COC(=O)[C-](O)C(F)(F)F,279
[O]C(C(=O)OCC(=O)O)C(F)(F)F,O=C(O)COC(=O)C([O-])C(F)(F)F,329
[O]C(=O)COC(=O)C(O)C1CC1,O=C([O-])COC(=O)C(O)C1CC1,393
O=C(O)[CH]OC(=O)C(O)C1CC1,O=C(O)[CH-]OC(=O)C(O)C1CC1,211
O=C(O)COC(=O)[C](O)C1CC1,O=C(O)COC(=O)[C-](O)C1CC1,210
[O]C(C(=O)OCC(=O)O)C1CC1,O=C(O)COC(=O)C([O-])C1CC1,273